**Reaction enthalpies from bond strengths, computed (isolated molecules, 298.15 K, bond dissociation enthalpies in kcal/mol, ±0.5 kcal/mol)**

O=C(O)c1cc(C(F)(F)F)on1 + [H][H] (hydrogen) -> FC(F)F (fluoroform) + O=C(O)c1ccon1: ΔH -10.8 kcal/mol
  broken: C-C in O=C(O)c1cc(C(F)(F)F)on1 111.6, H-H in [H][H] (hydrogen) 104.1
  formed: C-H in FC(F)F (fluoroform) 106.6, C-H in O=C(O)c1ccon1 119.9